# Enthalpies of isomers, calculated (gas phase, 298.15 K)

## C14H17NO2Si (±1.2 kJ/mol)

isomer,enthalpy above the lowest of these (kJ/mol)
C[Si](C)(C)C(=O)/C=C/[C@@H](O)c1ccc(C#N)cc1,0
C[Si](C)(C)C(=O)/C=C\[C@@H](O)c1ccc(C#N)cc1,0

## C12H11NO3 (±1.1 kJ/mol)

isomer,enthalpy above the lowest of these (kJ/mol)
N#Cc1ccc([C@@H](O)/C=C\CC(=O)O)cc1,0
N#Cc1ccc([C@@H](O)/C=C/CC(=O)O)cc1,2

## C6H6O2S (±1.7 kJ/mol)

isomer	enthalpy above the lowest of these (kJ/mol)
Cc1cscc1C(=O)O	0
COC(=O)c1ccsc1	53
CC(=O)c1cscc1O	56
CC(=O)Oc1ccsc1	64
2-acetoxythiophene, CC(=O)Oc1cccs1	79
O=Cc1cscc1CO	104
O=Cc1ccc(CO)s1	116
CC(=O)c1ccc(S)o1	120
CC(=O)c1cocc1S	126
COc1cscc1C=O	151
CSc1cocc1C=O	164
Oc1ccc([C@@H]2CO2)s1	228

## C8H16FN (±0.8 kJ/mol)

isomer,enthalpy above the lowest of these (kJ/mol)
CN(C)[C@@H]1CC[C@@H](CF)C1,0
CN(C)[C@@H]1CC[C@H](CF)C1,1

## C8H11NS (±0.8 kJ/mol)

isomer,enthalpy above the lowest of these (kJ/mol)
C/C(=C\c1cccs1)CN,0
C/C(=C/c1cccs1)CN,3

## C10H9ClO (±0.9 kJ/mol)

isomer,enthalpy above the lowest of these (kJ/mol)
O=CC/C=C/c1cccc(Cl)c1,0
O=CC/C=C\c1cccc(Cl)c1,7

## C19H32S (±1.3 kJ/mol)

isomer,enthalpy above the lowest of these (kJ/mol)
C1C[C@@H]2CC[C@@H](CCC[C@@]34CCCC[C@@H]3SCC4)[C@@H]2C1,0
C1C[C@@H]2CC[C@@H](CCC[C@]34CCCC[C@H]3SCC4)[C@@H]2C1,0
C1C[C@@H]2CC[C@@H](CCC[C@]34CCCC[C@H]3SCC4)[C@H]2C1,39
C1C[C@@H]2CC[C@@H](CCC[C@@]34CCCC[C@H]3SCC4)[C@H]2C1,49

## C4H3F6NO (±0.9 kJ/mol)

isomer,enthalpy above the lowest of these (kJ/mol)
FC(F)(F)O[C@@H]1C[N@]1C(F)(F)F,0
FC(F)(F)O[C@@H]1C[N@@]1C(F)(F)F,0